Effects of one substituent (computed, gas phase, 298.15 K, ±1.8 kJ/mol)

Bond dissociation enthalpy:

| substituent | molecule | product | bond dissociation enthalpy (kJ/mol) |
| --- | --- | --- | --- |
| ethyl | CCCC(Br)(OC)OC | [CH2]OC(Br)(CCC)OC + [H] | 411 |
| H | COC(C)(Br)OC | [CH2]OC(C)(Br)OC + [H] | 411 |
| propargyl | C#CCCC(Br)(OC)OC | C#CCCC(Br)(O[CH2])OC + [H] | 412 |
| ethynyl | C#CCC(Br)(OC)OC | C#CCC(Br)(O[CH2])OC + [H] | 415 |
| aminomethyl | COC(Br)(CCN)OC | [CH2]OC(Br)(CCN)OC + [H] | 415 |
| methylsulfinyl | COC(Br)(CS(C)=O)OC | [CH2]OC(Br)(CS(C)=O)OC + [H] | 416 |

| substituent | molecule | product | bond dissociation enthalpy (kJ/mol) |
| --- | --- | --- | --- |
| isopropyl | CC(C)c1cocc1-c1ccccc1 | CC(C)c1co[c]c1-c1ccccc1 + [H] | 496 |
| methoxy | COc1cocc1-c1ccccc1 | COc1co[c]c1-c1ccccc1 + [H] | 499 |
| dimethylamino | CN(C)c1cocc1-c1ccccc1 | CN(C)c1co[c]c1-c1ccccc1 + [H] | 499 |
| methylthio | CSc1cocc1-c1ccccc1 | CSc1co[c]c1-c1ccccc1 + [H] | 499 |
| cyclopropyl | c1ccc(-c2cocc2C2CC2)cc1 | [c]1occ(C2CC2)c1-c1ccccc1 + [H] | 500 |
| hydroxy | Oc1cocc1-c1ccccc1 | Oc1co[c]c1-c1ccccc1 + [H] | 500 |
| amino | Nc1cocc1-c1ccccc1 | Nc1co[c]c1-c1ccccc1 + [H] | 500 |
| methyl | Cc1cocc1-c1ccccc1 | Cc1co[c]c1-c1ccccc1 + [H] | 500 |
| ethyl | CCc1cocc1-c1ccccc1 | CCc1co[c]c1-c1ccccc1 + [H] | 500 |
| fluoro | Fc1cocc1-c1ccccc1 | Fc1co[c]c1-c1ccccc1 + [H] | 500 |
| H | c1ccc(-c2ccoc2)cc1 | [c]1occc1-c1ccccc1 + [H] | 500 |
| benzyl | c1ccc(Cc2cocc2-c2ccccc2)cc1 | [c]1occ(Cc2ccccc2)c1-c1ccccc1 + [H] | 501 |
| aminomethyl | NCc1cocc1-c1ccccc1 | NCc1co[c]c1-c1ccccc1 + [H] | 501 |
| tert-butyl | CC(C)(C)c1cocc1-c1ccccc1 | CC(C)(C)c1co[c]c1-c1ccccc1 + [H] | 501 |
| mercapto | Sc1cocc1-c1ccccc1 | Sc1co[c]c1-c1ccccc1 + [H] | 501 |
| acetoxy | CC(=O)Oc1cocc1-c1ccccc1 | CC(=O)Oc1co[c]c1-c1ccccc1 + [H] | 501 |
| hydroxymethyl | OCc1cocc1-c1ccccc1 | OCc1co[c]c1-c1ccccc1 + [H] | 501 |
| phenyl | c1ccc(-c2cocc2-c2ccccc2)cc1 | [c]1occ(-c2ccccc2)c1-c1ccccc1 + [H] | 501 |
| acetamido | CC(=O)Nc1cocc1-c1ccccc1 | CC(=O)Nc1co[c]c1-c1ccccc1 + [H] | 502 |
| vinyl | C=Cc1cocc1-c1ccccc1 | C=Cc1co[c]c1-c1ccccc1 + [H] | 502 |
| chloro | Clc1cocc1-c1ccccc1 | Clc1co[c]c1-c1ccccc1 + [H] | 502 |
| bromo | Brc1cocc1-c1ccccc1 | Brc1co[c]c1-c1ccccc1 + [H] | 502 |
| ethynyl | C#Cc1cocc1-c1ccccc1 | C#Cc1co[c]c1-c1ccccc1 + [H] | 503 |
| carbamoyl | NC(=O)c1cocc1-c1ccccc1 | NC(=O)c1co[c]c1-c1ccccc1 + [H] | 503 |
| formyl | O=Cc1cocc1-c1ccccc1 | O=Cc1co[c]c1-c1ccccc1 + [H] | 504 |
| acetyl | CC(=O)c1cocc1-c1ccccc1 | CC(=O)c1co[c]c1-c1ccccc1 + [H] | 504 |
| methylsulfonyl | CS(=O)(=O)c1cocc1-c1ccccc1 | CS(=O)(=O)c1co[c]c1-c1ccccc1 + [H] | 505 |
| methoxycarbonyl | COC(=O)c1cocc1-c1ccccc1 | COC(=O)c1co[c]c1-c1ccccc1 + [H] | 505 |
| trifluoromethyl | FC(F)(F)c1cocc1-c1ccccc1 | FC(F)(F)c1co[c]c1-c1ccccc1 + [H] | 505 |
| carboxy | O=C(O)c1cocc1-c1ccccc1 | O=C(O)c1co[c]c1-c1ccccc1 + [H] | 505 |
| cyano | N#Cc1cocc1-c1ccccc1 | N#Cc1co[c]c1-c1ccccc1 + [H] | 506 |
| nitro | O=[N+]([O-])c1cocc1-c1ccccc1 | O=[N+]([O-])c1co[c]c1-c1ccccc1 + [H] | 506 |

Deprotonation enthalpy:

| substituent | molecule | product | deprotonation enthalpy (kJ/mol) |
| --- | --- | --- | --- |
| cyanomethyl | CC(CO)CCC#N | CC(C[O-])CCC#N | 1518 |
| trifluoromethyl | CC(CO)CC(F)(F)F | CC(C[O-])CC(F)(F)F | 1531 |
| formyl | CC(CO)CC=O | CC(C[O-])CC=O | 1536 |
| chloro | CC(CO)CCl | CC(C[O-])CCl | 1539 |
| benzyl | CC(CO)CCc1ccccc1 | CC(C[O-])CCc1ccccc1 | 1548 |
| methylthio | CSCC(C)CO | CSCC(C)C[O-] | 1554 |
| acetoxy | CC(=O)OCC(C)CO | CC(=O)OCC(C)C[O-] | 1560 |
| allyl | C=CCCC(C)CO | C=CCCC(C)C[O-] | 1561 |
| amino | CC(CN)CO | CC(CN)C[O-] | 1561 |
| vinyl | C=CCC(C)CO | C=CCC(C)C[O-] | 1561 |
| methoxy | COCC(C)CO | COCC(C)C[O-] | 1569 |
| H | CC(C)CO | CC(C)C[O-] | 1573 |